**Computed enthalpies of isomers (gas phase, 298.15 K)**

C12H14O3 (±0.011 eV)

{"isomer": "C#CC[C@@H](O)[C@@H](O)c1ccc(OC)cc1", "enthalpy_above_the_lowest_of_these_ev": 0.000}
{"isomer": "C#CC[C@@H](O)[C@H](O)c1ccc(OC)cc1", "enthalpy_above_the_lowest_of_these_ev": 0.010}

C3H2BrF3O (±0.016 eV)

{"isomer": "FC(F)(F)[C@@H]1O[C@H]1Br", "enthalpy_above_the_lowest_of_these_ev": 1.458}
{"isomer": "FC(F)(F)O/C=C\\Br", "enthalpy_above_the_lowest_of_these_ev": 0.939}
{"isomer": "O=C(Br)CC(F)(F)F", "enthalpy_above_the_lowest_of_these_ev": 0.000}

C12H24N8O3S (±0.015 eV)

{"isomer": "CN(C)[C@@H](SC1CC1)[C@@H](N)N(N)[C@@]1(C(=O)O)NCN[C@]1(C#N)NO", "enthalpy_above_the_lowest_of_these_ev": 0.060}
{"isomer": "CN(C)[C@@H](SC1CC1)[C@H](N)N(N)[C@@]1(C(=O)O)NCN[C@]1(C#N)NO", "enthalpy_above_the_lowest_of_these_ev": 0.237}
{"isomer": "CN(C)[C@@H](SC1CC1)[C@@H](N)N(N)[C@@]1(C(=O)O)NCN[C@@]1(C#N)NO", "enthalpy_above_the_lowest_of_these_ev": 0.137}
{"isomer": "CN(C)[C@@H](SC1CC1)[C@H](N)N(N)[C@@]1(C(=O)O)NCN[C@@]1(C#N)NO", "enthalpy_above_the_lowest_of_these_ev": 0.000}

C14H24FNS (±0.012 eV)

{"isomer": "C=C[C@@]12CSCN[C@H]1CCCC[C@@]2(F)C(C)C", "enthalpy_above_the_lowest_of_these_ev": 0.000}
{"isomer": "C=C[C@@]12CSCN[C@@H]1CCCC[C@@]2(F)C(C)C", "enthalpy_above_the_lowest_of_these_ev": 0.082}
{"isomer": "C=C[C@@]12CSCN[C@H]1CCCC[C@]2(F)C(C)C", "enthalpy_above_the_lowest_of_these_ev": 0.017}
{"isomer": "C=C[C@@]12CSCN[C@@H]1CCCC[C@]2(F)C(C)C", "enthalpy_above_the_lowest_of_these_ev": 0.014}

C5H4F3NO2 (±0.02 eV)

{"isomer": "N#C/C=C(\\O)COC(F)(F)F", "enthalpy_above_the_lowest_of_these_ev": 0.000}
{"isomer": "COc1ocnc1C(F)(F)F", "enthalpy_above_the_lowest_of_these_ev": 0.447}
{"isomer": "O=[N+]([O-])/C=C/C=C/C(F)(F)F", "enthalpy_above_the_lowest_of_these_ev": 2.963}

C11H10OS (±0.01 eV)

{"isomer": "C#C[C@@H]1CC[C@H](c2cccs2)C1=O", "enthalpy_above_the_lowest_of_these_ev": 0.008}
{"isomer": "C#C[C@@H]1CC[C@@H](c2cccs2)C1=O", "enthalpy_above_the_lowest_of_these_ev": 0.000}

C9H17OP (±0.009 eV)

{"isomer": "CP(C)[C@@H]1C[C@H]1/C=C\\CCO", "enthalpy_above_the_lowest_of_these_ev": 0.018}
{"isomer": "CP(C)[C@@H]1C[C@@H]1/C=C\\CCO", "enthalpy_above_the_lowest_of_these_ev": 0.086}
{"isomer": "CP(C)[C@@H]1C[C@H]1/C=C/CCO", "enthalpy_above_the_lowest_of_these_ev": 0.083}
{"isomer": "CP(C)[C@@H]1C[C@@H]1/C=C/CCO", "enthalpy_above_the_lowest_of_these_ev": 0.000}

C8H14N2O2 (±0.01 eV)

{"isomer": "CC(=O)N[C@@H]1CC[C@@H](C(N)=O)C1", "enthalpy_above_the_lowest_of_these_ev": 0.169}
{"isomer": "CC(=O)N[C@@H]1CC[C@H](C(N)=O)C1", "enthalpy_above_the_lowest_of_these_ev": 0.000}